Computed positions (Å), relaxed molecules. Atoms in the order of the SMILES, hydrogens last

C=CCO[C@H](C=C)CC=C:

atom  x (Å)   y (Å)   z (Å)
C1    -1.954  1.638   0.680
C2    -1.778  0.824   1.718
C3    -0.495  0.130   2.068
O4    0.534   0.302   1.116
C5    0.427   -0.566  -0.010
C6    0.720   -1.983  0.376
C7    -0.127  -2.993  0.181
C8    1.436   -0.060  -1.036
C9    1.177   1.350   -1.462
C10   0.852   1.705   -2.704
H11   -1.150  1.848   -0.011
H12   -2.908  2.110   0.501
H13   -2.603  0.632   2.398
H14   -0.111  0.535   3.006
H15   -0.688  -0.935  2.235
H16   -0.583  -0.506  -0.430
H17   1.690   -2.157  0.828
H18   0.127   -4.007  0.449
H19   -1.100  -2.823  -0.263
H20   1.411   -0.723  -1.902
H21   2.429   -0.137  -0.585
H22   1.255   2.107   -0.691
H23   0.770   0.970   -3.495
H24   0.668   2.737   -2.966

C5 [C@H]: H16, C6, C8 anticlockwise seen from O4

NC(=O)/C=C/c1cccc(-c2ccncc2)c1:

atom  x (Å)   y (Å)   z (Å)
N1    -2.815  -1.078  -4.316
C2    -1.470  -1.210  -4.143
O3    -0.734  -1.574  -5.041
C4    -0.987  -0.857  -2.782
C5    0.315   -0.959  -2.496
C6    0.957   -0.666  -1.213
C7    2.296   -1.020  -1.036
C8    2.936   -0.784  0.174
C9    2.249   -0.188  1.221
C10   0.911   0.188   1.063
C11   0.177   0.834   2.171
C12   0.368   0.444   3.496
C13   -0.347  1.080   4.502
N14   -1.225  2.064   4.286
C15   -1.403  2.434   3.016
C16   -0.738  1.861   1.939
C17   0.280   -0.054  -0.154
H18   -3.426  -0.883  -3.547
H19   -3.208  -1.370  -5.190
H20   -1.714  -0.533  -2.048
H21   0.959   -1.312  -3.295
H22   2.831   -1.487  -1.853
H23   3.974   -1.060  0.298
H24   2.756   0.014   2.155
H25   1.048   -0.359  3.743
H26   -0.213  0.782   5.533
H27   -2.109  3.237   2.849
H28   -0.914  2.229   0.938
H29   -0.758  0.229   -0.269

C4=C5 E: C2 and C6 on opposite sides